Arch cut from copper, Cu30, calculated

Root-mean-square spreads of the atoms along three axes (Å): as cut 5.2 × 3.0 × 0.9, relaxed 3.5 × 2.0 × 1.0

Energy released: 13.4 eV, error not measured

* * *

Bridge cut from table salt, Na30Cl30

Root-mean-square spreads of the atoms along three axes (Å): as cut 6.4 × 3.2 × 2.0, relaxed 4.8 × 3.0 × 1.9

Energy released: 14.2 eV, ±2%

* * *

Giraffe cut from silicon, H76Si59, heated, 1.5 ps at each temperature

temperature (K)  bonds left from before heating  pieces  outcome
300              100%                            1       holds its shape
700              100%                            1       holds its shape
1100             100%                            1       holds its shape
1600             100%                            1       holds its shape
2200             100%                            1       bends but holds

* * *

Horse cut from magnesium oxide, Mg26O26, heated, 1.5 ps at each temperature

| temperature (K) | bonds left from before heating | pieces | outcome |
| --- | --- | --- | --- |
| 300 | 98% | 1 | bends but holds |
| 700 | 93% | 1 | bends but holds |
| 1100 | 93% | 1 | bends but holds |
| 1600 | 91% | 1 | bends but holds |
| 2200 | 85% | 1 | rearranges |

Relaxed (Å):
O (-7.41, -1.58, 0.52); Mg (-8.98, -1.13, -0.62); O (-8.14, -1.72, -2.26); Mg (-6.52, -2.19, -1.42); O (-6.18, -2.52, 0.43); O (-9.30, 0.60, -0.21); Mg (-7.34, -0.12, -2.85); O (-5.45, -0.64, -1.94); Mg (-5.86, -0.46, 0.74); Mg (-7.88, 1.70, -0.55); O (-7.22, 1.68, -2.39); Mg (-5.48, 1.47, -1.73); O (-6.04, 1.49, 0.24); Mg (-3.60, -0.41, -1.21); O (-3.96, -0.31, 0.80); O (-3.64, 1.64, -1.40); Mg (-4.09, 1.70, 0.59); O (-1.69, -0.37, -0.90); Mg (-2.09, -0.16, 1.12); Mg (-1.78, 1.70, -0.96); O (-2.21, 1.90, 1.04); Mg (0.18, -0.18, -0.47); O (-0.23, -0.11, 1.57); O (0.10, 1.87, -0.66); Mg (-0.32, 1.94, 1.36); O (2.08, -0.14, -0.12); Mg (1.65, 0.02, 1.85); Mg (1.96, 1.92, -0.21); O (1.58, 2.12, 1.78); Mg (3.94, 0.11, 0.31); O (3.53, 0.17, 2.29); O (5.60, 2.59, -3.61); Mg (4.90, 2.60, -1.92); O (3.89, 2.06, -0.35); Mg (3.34, 2.14, 2.48); Mg (8.98, -1.00, -1.99); O (8.18, -1.27, -0.38); Mg (7.05, -1.51, 1.10); O (6.50, -1.75, 2.83); O (8.25, 0.56, -2.53); Mg (7.28, 0.50, -0.75); O (5.89, 0.09, 0.65); Mg (5.38, -0.12, 2.82); O (6.34, 0.67, 4.29); Mg (7.66, 1.05, 5.79); Mg (7.25, 2.12, -2.93); O (6.66, 2.32, -0.97); Mg (5.66, 2.24, 0.68); O (5.13, 2.70, 2.44); Mg (6.23, 2.58, 4.01); Mg (7.29, -1.15, 4.45); O (8.35, -0.65, 5.86)

* * *

Rocket cut from silicon, H40Si28, heated, 1.5 ps at each temperature

| temperature (K) | bonds left from before heating | pieces | outcome |
| --- | --- | --- | --- |
| 300 | 100% | 1 | holds its shape |
| 700 | 100% | 1 | holds its shape |
| 1100 | 100% | 1 | holds its shape |
| 1600 | 100% | 1 | holds its shape |
| 2200 | 100% | 1 | holds its shape |

* * *

Spider cut from cubic boron nitride, B12H26N12, heated, 1.5 ps at each temperature

{"temperature (K)": "300", "bonds left from before heating": "100%", "pieces": "1", "outcome": "holds its shape"}
{"temperature (K)": "700", "bonds left from before heating": "100%", "pieces": "1", "outcome": "holds its shape"}
{"temperature (K)": "1100", "bonds left from before heating": "100%", "pieces": "1", "outcome": "holds its shape"}
{"temperature (K)": "1600", "bonds left from before heating": "98%", "pieces": "1", "outcome": "holds its shape"}
{"temperature (K)": "2200", "bonds left from before heating": "95%", "pieces": "1", "outcome": "holds its shape"}